**Calculated tautomeric equilibria (isolated molecules, 298.15 K, from a machine-learned potential, ±1.7 kJ/mol)**

{"tautomer_a": "C=CCOC(O)=COO", "tautomer_b": "C=CCOC(=O)COO", "delta_h_a_to_b_kj_per_mol": -106.9, "delta_g_a_to_b_kj_per_mol": -102.3, "b_at_equilibrium": ">99"}